Proton affinities of COC(=O)CNC(=O)CS(C)=O, calculated (gas phase, 298.15 K, from a machine-learned potential, ±0.02 eV)

ion formed	atom	proton affinity (eV)
COC(=O)CNC(=O)CS(C)=[OH+]	O	9.613
COC(=O)CNC(=[OH+])CS(C)=O	O	9.360